## Conformers of CP(C)O[C@@]1(B(O)O)CCC[C@@H]1N (calculated, gas phase, atoms numbered as in the SMILES, hydrogens last, ±0.1 kcal/mol)

conformer: shape | energy above the lowest (kcal/mol)
- 1: C1-P2-O4-C5 -153°; P2-O4-C5-B6 -77°; O4-C5-B6-O7 85°; C5-B6-O7-H20 -177°; C5-B6-O8-H21 -1°; hydrogen bond O8-H···N13 1.84 Å | 0.00
- 2: C1-P2-O4-C5 -143°; P2-O4-C5-B6 -64°; O4-C5-B6-O7 74°; C5-B6-O7-H20 -3°; C5-B6-O8-H21 5°; hydrogen bond O8-H···N13 1.86 Å | 0.86
- 3: C1-P2-O4-C5 111°; P2-O4-C5-B6 62°; O4-C5-B6-O7 136°; C5-B6-O7-H20 178°; C5-B6-O8-H21 3° | 2.96
- 4: C1-P2-O4-C5 130°; P2-O4-C5-B6 -48°; O4-C5-B6-O7 -46°; C5-B6-O7-H20 -179°; C5-B6-O8-H21 -1° | 4.64